**Calculated isomers (isolated molecules, 298.15 K)**

C16H20FNO4S (±0.3 kcal/mol):

isomer,relative enthalpy (kcal/mol)
CCOc1ccc(Nc2cc3c(s2)CC[C@H](CO)[C@@](C)(F)O3)o1,0.0
CCOc1ccc(Nc2cc3c(s2)CC[C@H](CO)[C@](C)(F)O3)o1,0.8

C11H15FO2 (±0.6 kcal/mol):

isomer,relative enthalpy (kcal/mol)
CO[C@](O)(CF)Cc1ccc(C)cc1,0.0
OCC[C@H](CO)Cc1ccc(F)cc1,2.0
COC(CCF)(OC)c1ccccc1,14.0

C11H13F3O (±0.2 kcal/mol):

isomer,relative enthalpy (kcal/mol)
FC(F)(F)O/C=C/C=C/C=C/C1CCC1,0.0
FC(F)(F)O/C=C/C=C\C=C\C1CCC1,1.2
FC(F)(F)O/C=C/C=C/C=C\C1CCC1,1.2
FC(F)(F)O/C=C/C=C\C=C/C1CCC1,2.7

C11H17NO2 (±0.2 kcal/mol):

isomer,relative enthalpy (kcal/mol)
CO/C(CC(C)C)=N/Cc1ccco1,0.0
CO/C(CC(C)C)=N\Cc1ccco1,4.4

C13H18O2S3 (±0.8 kcal/mol):

isomer,relative enthalpy (kcal/mol)
CS(=O)(=O)C1(CCc2ccccc2)SCCCS1,0.0
CSc1ccc(S(C)(=O)=O)c2c1CC[C@H](C)CS2,0.3

C7H6F3NO (±0.2 kcal/mol):

isomer,relative enthalpy (kcal/mol)
C=CO[C@H](/C=C\C#N)C(F)(F)F,0.0
C=CO[C@H](/C=C/C#N)C(F)(F)F,0.2

C12H10FNO (±0.2 kcal/mol):

isomer,relative enthalpy (kcal/mol)
C=C[C@H](C#N)O/C=C\c1ccc(F)cc1,0.0
C=C[C@H](C#N)O/C=C/c1ccc(F)cc1,0.1

C8H12ClNO2 (±0.2 kcal/mol):

isomer,relative enthalpy (kcal/mol)
C[C@H]1[C@H](C=O)CC[C@@H]1/C(Cl)=N/O,0.0
C[C@H]1[C@H](/C(Cl)=N/O)CC[C@H]1C=O,0.9
C[C@H]1[C@@H](C=O)CC[C@H]1/C(Cl)=N/O,2.0
C[C@H]1[C@H](C=O)CC[C@@H]1/C(Cl)=N\O,2.4